Calculated electron affinities of radicals (isolated molecules, 298.15 K, machine-learned potential, ±0.02 eV)

| radical | anion | electron affinity (eV) |
| --- | --- | --- |
| [CH2]C(=O)NC1CCCCC1[N+](=O)[O-] | [CH2-]C(=O)NC1CCCCC1[N+](=O)[O-] | 1.850 |
| CC(=O)[N]C1CCCCC1[N+](=O)[O-] | CC(=O)[N-]C1CCCCC1[N+](=O)[O-] | 3.075 |
| [NH]N1CCCCC1=O | [NH-]N1CCCCC1=O | 0.831 |
| NN1CCC[CH]C1=O | NN1CCC[CH-]C1=O | 1.483 |
| [S]C1NC1(S)Br | [S-]C1NC1(S)Br | 3.185 |
| [S]C1(Br)NC1S | [S-]C1(Br)NC1S | 3.243 |
| C=Cc1cccc([N]CC(C)(C)C)c1 | C=Cc1cccc([N-]CC(C)(C)C)c1 | 1.854 |
| C=CCC=C[O] | C=CCC=C[O-] | 1.875 |